## Heats of reaction, calculated (isolated molecules, 298.15 K, from a machine-learned potential, ±0.7 kcal/mol)

reaction: reaction enthalpy (kcal/mol)
- CC(=O)NCC1CC1 + CCC ⇌ CCCC(=O)NCC1CC1 + C: -3.2
- N#CC(O)(CC(N)=O)c1cccc(C2CC2)c1 ⇌ NC(=O)CC(=O)c1cccc(C2CC2)c1 + C#N: 9.5
- COC(O)([SiH3])CC(N)=O ⇌ COC(O)([SiH3])CC#N + O: 20.9
- CNC(=O)N1CCOC(F)C1 + O ⇌ O=C(O)N1CCOC(F)C1 + CN: 3.2
- NC(=O)C(Cl)CCCC(=O)O + Cl ⇌ NC(=O)CCCCC(=O)O + ClCl: 28.7
- CC=CCC(OC)(OC)OC(C)=O ⇌ CC#CCC(OC)(OC)OC(C)=O + [H][H]: 40.3